**Calculated effects of one substituent (gas phase, 298.15 K, ±0.6 kcal/mol)**

**Bond dissociation enthalpy**

{"substituent": "dimethylphosphoryl", "molecule": "COC(=O)CC(C)P(C)(C)=O", "product": "COC(=O)[CH]C(C)P(C)(C)=O + [H]", "bond_dissociation_enthalpy_kcal_per_mol": 92.2}
{"substituent": "isopropyl", "molecule": "COC(=O)CC(C)C(C)C", "product": "COC(=O)[CH]C(C)C(C)C + [H]", "bond_dissociation_enthalpy_kcal_per_mol": 93.7}
{"substituent": "benzyl", "molecule": "COC(=O)CC(C)Cc1ccccc1", "product": "COC(=O)[CH]C(C)Cc1ccccc1 + [H]", "bond_dissociation_enthalpy_kcal_per_mol": 94.3}
{"substituent": "dimethylamino", "molecule": "COC(=O)CC(C)N(C)C", "product": "COC(=O)[CH]C(C)N(C)C + [H]", "bond_dissociation_enthalpy_kcal_per_mol": 94.4}
{"substituent": "methyl", "molecule": "COC(=O)CC(C)C", "product": "COC(=O)[CH]C(C)C + [H]", "bond_dissociation_enthalpy_kcal_per_mol": 94.5}
{"substituent": "vinyl", "molecule": "C=CC(C)CC(=O)OC", "product": "C=CC(C)[CH]C(=O)OC + [H]", "bond_dissociation_enthalpy_kcal_per_mol": 94.8}
{"substituent": "cyclopropyl", "molecule": "COC(=O)CC(C)C1CC1", "product": "COC(=O)[CH]C(C)C1CC1 + [H]", "bond_dissociation_enthalpy_kcal_per_mol": 94.8}
{"substituent": "carboxy", "molecule": "COC(=O)CC(C)C(=O)O", "product": "COC(=O)[CH]C(C)C(=O)O + [H]", "bond_dissociation_enthalpy_kcal_per_mol": 95.0}
{"substituent": "acetyl", "molecule": "COC(=O)CC(C)C(C)=O", "product": "COC(=O)[CH]C(C)C(C)=O + [H]", "bond_dissociation_enthalpy_kcal_per_mol": 95.2}
{"substituent": "chloro", "molecule": "COC(=O)CC(C)Cl", "product": "COC(=O)[CH]C(C)Cl + [H]", "bond_dissociation_enthalpy_kcal_per_mol": 95.3}
{"substituent": "azido", "molecule": "COC(=O)CC(C)N=[N+]=[N-]", "product": "COC(=O)[CH]C(C)N=[N+]=[N-] + [H]", "bond_dissociation_enthalpy_kcal_per_mol": 95.7}
{"substituent": "acetoxy", "molecule": "COC(=O)CC(C)OC(C)=O", "product": "COC(=O)[CH]C(C)OC(C)=O + [H]", "bond_dissociation_enthalpy_kcal_per_mol": 96.1}

{"substituent": "carbamoyl", "molecule": "NC(=O)c1ccc2cc(C=O)oc2c1", "product": "NC(=O)c1[c]c2oc(C=O)cc2cc1 + [H]", "bond_dissociation_enthalpy_kcal_per_mol": 113.7}
{"substituent": "isopropyl", "molecule": "CC(C)c1ccc2cc(C=O)oc2c1", "product": "CC(C)c1[c]c2oc(C=O)cc2cc1 + [H]", "bond_dissociation_enthalpy_kcal_per_mol": 114.8}
{"substituent": "methylthio", "molecule": "CSc1ccc2cc(C=O)oc2c1", "product": "CSc1[c]c2oc(C=O)cc2cc1 + [H]", "bond_dissociation_enthalpy_kcal_per_mol": 115.0}
{"substituent": "cyclopropyl", "molecule": "O=Cc1cc2ccc(C3CC3)cc2o1", "product": "O=Cc1cc2ccc(C3CC3)[c]c2o1 + [H]", "bond_dissociation_enthalpy_kcal_per_mol": 115.0}
{"substituent": "ethyl", "molecule": "CCc1ccc2cc(C=O)oc2c1", "product": "CCc1[c]c2oc(C=O)cc2cc1 + [H]", "bond_dissociation_enthalpy_kcal_per_mol": 115.2}
{"substituent": "benzyl", "molecule": "O=Cc1cc2ccc(Cc3ccccc3)cc2o1", "product": "O=Cc1cc2ccc(Cc3ccccc3)[c]c2o1 + [H]", "bond_dissociation_enthalpy_kcal_per_mol": 115.3}
{"substituent": "H", "molecule": "O=Cc1cc2ccccc2o1", "product": "O=Cc1cc2ccc[c]c2o1 + [H]", "bond_dissociation_enthalpy_kcal_per_mol": 115.3}
{"substituent": "methyl", "molecule": "Cc1ccc2cc(C=O)oc2c1", "product": "Cc1[c]c2oc(C=O)cc2cc1 + [H]", "bond_dissociation_enthalpy_kcal_per_mol": 115.3}
{"substituent": "methoxy", "molecule": "COc1ccc2cc(C=O)oc2c1", "product": "COc1[c]c2oc(C=O)cc2cc1 + [H]", "bond_dissociation_enthalpy_kcal_per_mol": 115.6}
{"substituent": "hydroxy", "molecule": "O=Cc1cc2ccc(O)cc2o1", "product": "O=Cc1cc2ccc(O)[c]c2o1 + [H]", "bond_dissociation_enthalpy_kcal_per_mol": 116.2}
{"substituent": "acetoxy", "molecule": "CC(=O)Oc1ccc2cc(C=O)oc2c1", "product": "CC(=O)Oc1[c]c2oc(C=O)cc2cc1 + [H]", "bond_dissociation_enthalpy_kcal_per_mol": 117.5}
{"substituent": "nitro", "molecule": "O=Cc1cc2ccc([N+](=O)[O-])cc2o1", "product": "O=Cc1cc2ccc([N+](=O)[O-])[c]c2o1 + [H]", "bond_dissociation_enthalpy_kcal_per_mol": 118.3}

**Imine formation with methylamine with CN**

{"substituent": "difluoromethyl", "molecule": "O=C(O)C(=O)CC(F)F", "product": "CN=C(CC(F)F)C(=O)O + O", "reaction_enthalpy_kcal_per_mol": -8.0}
{"substituent": "cyano", "molecule": "N#CCC(=O)C(=O)O", "product": "CN=C(CC#N)C(=O)O + O", "reaction_enthalpy_kcal_per_mol": -7.9}
{"substituent": "oxiranyl", "molecule": "O=C(O)C(=O)CC1CO1", "product": "CN=C(CC1CO1)C(=O)O + O", "reaction_enthalpy_kcal_per_mol": -7.4}
{"substituent": "methoxycarbonyl", "molecule": "COC(=O)CC(=O)C(=O)O", "product": "CN=C(CC(=O)OC)C(=O)O + O", "reaction_enthalpy_kcal_per_mol": -7.3}
{"substituent": "2-furyl", "molecule": "O=C(O)C(=O)Cc1ccco1", "product": "CN=C(Cc1ccco1)C(=O)O + O", "reaction_enthalpy_kcal_per_mol": -7.3}
{"substituent": "chloromethyl", "molecule": "O=C(O)C(=O)CCCl", "product": "CN=C(CCCl)C(=O)O + O", "reaction_enthalpy_kcal_per_mol": -7.2}
{"substituent": "ethynyl", "molecule": "C#CCC(=O)C(=O)O", "product": "C#CCC(=NC)C(=O)O + O", "reaction_enthalpy_kcal_per_mol": -6.6}
{"substituent": "methoxy", "molecule": "COCC(=O)C(=O)O", "product": "CN=C(COC)C(=O)O + O", "reaction_enthalpy_kcal_per_mol": -6.5}
{"substituent": "isopropyl", "molecule": "CC(C)CC(=O)C(=O)O", "product": "CN=C(CC(C)C)C(=O)O + O", "reaction_enthalpy_kcal_per_mol": -6.1}
{"substituent": "tert-butyl", "molecule": "CC(C)(C)CC(=O)C(=O)O", "product": "CN=C(CC(C)(C)C)C(=O)O + O", "reaction_enthalpy_kcal_per_mol": -6.1}
{"substituent": "hydroxymethyl", "molecule": "O=C(O)C(=O)CCO", "product": "CN=C(CCO)C(=O)O + O", "reaction_enthalpy_kcal_per_mol": -5.4}
{"substituent": "acetoxy", "molecule": "CC(=O)OCC(=O)C(=O)O", "product": "CN=C(COC(C)=O)C(=O)O + O", "reaction_enthalpy_kcal_per_mol": -4.9}